Calculated enthalpies of isomers (isolated molecules, 298.15 K)

**C9H19BrSi (±0.9 kJ/mol)**

isomer: enthalpy above the lowest of these (kJ/mol)
C[Si](C)(C)[C@H]1CC[C@H](Br)CC1: 0
C[Si](C)(C)[C@H]1CC[C@@H](Br)CC1: 1

**C14H15N (±1 kJ/mol)**

C#CC/C=C\N[C@@H](C=C)c1ccccc1: 0
C#CC/C=C/N[C@@H](C=C)c1ccccc1: 2

**C16H24N4O2 (±4 kJ/mol)**

CC(C)(C)[C@@H](O)Cc1ccccc1[C@H](CN)Oc1cn[nH]n1: 0
CO[C@@]1(NN)C[C@H](C(=O)Nc2ccccc2C)N[C@@H]2CC[C@@H]21: 52
C[C@@H](C[C@H](O)Cc1nccnn1)c1c(C(C)(C)C)coc1N: 53
CC(=O)[C@@H](N(C)C)N(c1cc(/C=N\O)ccn1)C1CCCC1: 139
C#Cc1onnc1N(CC)CCN/C=C/[C@@H]1CCCOCC1: 413